Computed enthalpies of isomers of C16H22O (isolated molecules, 298.15 K, ±0.3 kcal/mol)

| isomer | ΔH relative to the lowest isomer listed (kcal/mol) |
| --- | --- |
| CC(C)[C@@H]1C[C@H](Cc2ccccc2)CCC1=O | 0.0 |
| CC(C)[C@@H]1C[C@@H](Cc2ccccc2)CCC1=O | 2.8 |